# Deprotonation enthalpy by substituent, computed (gas phase, 298.15 K, machine-learned potential, ±0.5 kcal/mol)

{"substituent": "H", "molecule": "O=CCCC(=O)CCO", "product": "O=CC[CH-]C(=O)CCO", "deprotonation_enthalpy_kcal_per_mol": 346.5}
{"substituent": "propargyl", "molecule": "C#CCC(=O)CCC(=O)CCO", "product": "C#CCC(=O)C[CH-]C(=O)CCO", "deprotonation_enthalpy_kcal_per_mol": 344.3}
{"substituent": "hydroxy", "molecule": "O=C(O)CCC(=O)CCO", "product": "O=C(O)C[CH-]C(=O)CCO", "deprotonation_enthalpy_kcal_per_mol": 336.8}
{"substituent": "methyl", "molecule": "CC(=O)CCC(=O)CCO", "product": "CC(=O)C[CH-]C(=O)CCO", "deprotonation_enthalpy_kcal_per_mol": 354.4}
{"substituent": "carboxy", "molecule": "O=C(CCO)CCC(=O)C(=O)O", "product": "O=C([CH-]CC(=O)C(=O)O)CCO", "deprotonation_enthalpy_kcal_per_mol": 340.0}
{"substituent": "methoxycarbonyl", "molecule": "COC(=O)C(=O)CCC(=O)CCO", "product": "COC(=O)C(=O)C[CH-]C(=O)CCO", "deprotonation_enthalpy_kcal_per_mol": 344.3}